Conformers (calculated, gas phase, atoms numbered as in the SMILES, hydrogens last, from a machine-learned potential, ±0.1 kcal/mol):

O=Cc1ncc(F)[nH]1

conformer: shape, relative energy (kcal/mol)
- 1: O1-C2-C3-N4 -180°, 0.00
- 2: O1-C2-C3-N4 0°, 6.95

O=Cc1ncc(NO)c(S(=O)(=O)Nc2csnc2Cl)n1

- 1: O1-C2-C3-N4 -179°; C5-C6-N7-O8 -23°; C6-N7-O8-H24 124°; C6-C9-S10-O11 -31°; C9-S10-N13-C14 62°; hydrogen bond N7-H···O11 2.03 Å, 0.00
- 2: O1-C2-C3-N4 -2°; C5-C6-N7-O8 -24°; C6-N7-O8-H24 123°; C6-C9-S10-O11 101°; C9-S10-N13-C14 55°; hydrogen bond N7-H···O12 2.03 Å, 0.70
- 3: O1-C2-C3-N4 177°; C5-C6-N7-O8 30°; C6-N7-O8-H24 -124°; C6-C9-S10-O11 114°; C9-S10-N13-C14 59°; hydrogen bond N7-H···O12 2.06 Å, 1.11
- 4: O1-C2-C3-N4 178°; C5-C6-N7-O8 24°; C6-N7-O8-H24 -124°; C6-C9-S10-O11 25°; C9-S10-N13-C14 98°; hydrogen bond N7-H···O11 1.99 Å, 1.20
- 5: O1-C2-C3-N4 -175°; C5-C6-N7-O8 -25°; C6-N7-O8-H24 124°; C6-C9-S10-O11 -145°; C9-S10-N13-C14 74°; hydrogen bond N7-H···O12 1.99 Å, 1.66

O=Cc1ncc(NS(=O)(=O)c2ccncc2)cc1CO

- 1: O1-C2-C3-N4 -168°; C5-C6-N7-S8 134°; C6-N7-S8-O9 -170°; N7-S8-C11-C12 90°; C17-C18-C19-O20 108°; hydrogen bond O20-H···O1 2.01 Å, 0.00
- 2: O1-C2-C3-N4 -172°; C5-C6-N7-S8 -123°; C6-N7-S8-O9 175°; N7-S8-C11-C12 91°; C17-C18-C19-O20 112°; hydrogen bond O20-H···O1 1.97 Å, 0.57
- 3: O1-C2-C3-N4 -170°; C5-C6-N7-S8 63°; C6-N7-S8-O9 174°; N7-S8-C11-C12 93°; C17-C18-C19-O20 110°; hydrogen bond O20-H···O1 1.99 Å, 0.95
- 4: O1-C2-C3-N4 -172°; C5-C6-N7-S8 49°; C6-N7-S8-O9 170°; N7-S8-C11-C12 85°; C17-C18-C19-O20 111°; hydrogen bond O20-H···O1 1.98 Å, 1.01

O=Cc1ncc(S(=O)(=O)c2ccnnc2)c(O)n1

- 1: O1-C2-C3-N4 180°; C5-C6-S7-O8 3°; C6-S7-C10-C11 99°; C6-C16-O17-H24 180°, 0.00
- 2: O1-C2-C3-N4 -1°; C5-C6-S7-O8 -165°; C6-S7-C10-C11 -106°; C6-C16-O17-H24 -7°; hydrogen bond O17-H···O8 1.79 Å, 0.73
- 3: O1-C2-C3-N4 -177°; C5-C6-S7-O8 -26°; C6-S7-C10-C11 85°; C6-C16-O17-H24 -9°; hydrogen bond O17-H···O9 1.81 Å, 0.83
- 4: O1-C2-C3-N4 1°; C5-C6-S7-O8 130°; C6-S7-C10-C11 86°; C6-C16-O17-H24 -179°, 1.24
- 5: O1-C2-C3-N4 -3°; C5-C6-S7-O8 -130°; C6-S7-C10-C11 102°; C6-C16-O17-H24 -180°, 1.25